**Calculated geometry and vibrations (gas phase, Å, at the energy minimum)**

**COC/N=C(\CCc1ccccc1)OC, C12H17NO2**

32
COC/N=C(\CCc1ccccc1)OC C12H17NO2
O -2.1446 0.9492 0.0909
C 0.6762 -0.2416 -3.2401
H -2.4879 0.7574 2.0529
H 2.5404 0.5051 -2.4832
C 0.3910 -1.4611 -0.7324
H -1.8632 1.4204 -1.8520
N -0.4540 1.2515 1.7698
C 1.5175 -0.6929 -1.0267
C 0.2301 -2.1081 0.6171
C -1.5169 1.7642 -0.8825
C -0.5927 -1.6044 -1.7109
C -1.8561 1.3640 1.4022
H 1.2098 -2.3100 1.0464
H 3.0701 0.8331 2.7029
H -1.4737 -2.1956 -1.4952
C -0.5804 -1.2526 1.6030
H -2.1331 2.4139 1.5245
H 2.0644 1.7669 1.5539
H -0.2814 -3.0645 0.5019
H 2.2875 -0.5764 -0.2749
H -0.4308 1.6720 -0.8380
C 1.6598 -0.0850 -2.2704
H -1.2215 -1.1330 -3.7053
O 1.3414 -0.0609 2.2112
C 0.0508 0.0900 1.8497
H 1.6138 1.7098 3.2611
C 2.0631 1.1458 2.4472
H 0.7896 0.2227 -4.2097
C -0.4521 -1.0047 -2.9566
H -1.5893 -1.1122 1.2260
H -1.7958 2.8131 -0.7432
H -0.6320 -1.7761 2.5604

Harmonic vibrations (cm^-1): 35, 52, 62, 76, 100, 116, 144, 152, 190, 210, 224, 259, 301, 331, 360, 392, 410, 458, 493, 546, 572, 629, 653, 693, 710, 761, 781, 781, 859, 917, 945, 947, 966, 988, 1004, 1019, 1024, 1051, 1066, 1100, 1106, 1110, 1163, 1171, 1184, 1186, 1191, 1199, 1225, 1227, 1234, 1241, 1316, 1328, 1337, 1359, 1378, 1383, 1412, 1471, 1478, 1480, 1488, 1489, 1493, 1498, 1508, 1513, 1532, 1533, 1632, 1654, 1718, 3007, 3024, 3047, 3055, 3058, 3072, 3083, 3108, 3134, 3142, 3150, 3164, 3169, 3175, 3185, 3193, 3204
Zero-point energy: 172.4 kcal/mol
Entropy at 298.15 K (vibrations below 60 cm^-1 counted as 60): 515.9 J/(mol K)
Rotational constants (GHz): 0.804, 0.508, 0.429

**C=CC/C=C/[C@@H](OC=C)C(C)C, C11H18O**

30
C=CC/C=C/[C@@H](OC=C)C(C)C C11H18O
H -1.3419 0.1161 2.4972
H 1.9264 -1.2551 -3.0069
H 0.4278 -1.1912 -1.9243
H 0.3415 1.6758 0.5750
H -1.5978 -0.1861 -0.8812
H -0.7406 -0.9307 3.7861
O 2.0076 -0.4064 0.2371
H -1.2848 -1.6304 2.2635
H 2.4815 -1.8629 2.1782
H 0.9979 -2.8179 2.1117
H 1.1463 0.1964 2.5849
C 1.4584 -1.9249 2.5395
C -1.1932 0.7560 -0.5206
C -1.1745 1.6330 -3.2912
C -0.0888 0.7423 0.2229
C 1.4911 -1.0629 -2.0393
H 3.3647 -0.5467 -1.2218
H -2.9670 1.9251 -0.5599
H 1.4788 -2.0473 3.6221
H -1.4980 2.8596 -0.4172
C -1.9355 1.9918 -0.9180
C 0.6570 -0.6858 2.1608
C 0.6370 -0.4966 0.6449
H -1.2431 1.8695 -4.3430
H -2.6776 2.9754 -2.7468
C -0.7620 -0.7803 2.7074
C -1.9623 2.2366 -2.4028
C 2.3044 -0.6763 -1.0546
H 0.1803 -1.3809 0.1857
H -0.4337 0.9047 -2.9893

Harmonic vibrations (cm^-1): 29, 56, 70, 87, 99, 123, 164, 176, 210, 232, 244, 262, 298, 340, 352, 409, 442, 481, 532, 562, 604, 615, 709, 820, 826, 878, 918, 926, 934, 945, 951, 967, 980, 993, 1000, 1023, 1029, 1056, 1116, 1123, 1164, 1176, 1205, 1225, 1238, 1280, 1318, 1325, 1328, 1345, 1353, 1362, 1384, 1400, 1406, 1422, 1448, 1454, 1478, 1495, 1498, 1509, 1521, 1677, 1690, 1728, 3012, 3020, 3028, 3030, 3036, 3056, 3100, 3106, 3126, 3128, 3138, 3139, 3144, 3156, 3181, 3199, 3239, 3277
Zero-point energy: 166.0 kcal/mol
Entropy at 298.15 K (vibrations below 60 cm^-1 counted as 60): 498.4 J/(mol K)
Rotational constants (GHz): 1.296, 0.551, 0.412

**O=C(O)CCSCC1CCC1, C8H14O2S**

25
O=C(O)CCSCC1CCC1 C8H14O2S
C 0.3594 1.7641 -0.0494
H -1.1484 0.2266 -0.0999
C 1.4767 -1.3977 -2.2899
C -0.7035 0.9216 0.6135
C 0.8998 -2.2876 -1.2214
H 1.2273 0.6071 -3.0358
H 0.8057 2.4439 0.6790
H 1.1546 -1.8098 -3.2495
C 0.9852 0.0317 -2.1448
S 1.7529 0.8042 -0.6941
H -1.4388 2.5805 1.8307
O -0.2021 -2.1800 -0.7491
H 2.5630 -1.4571 -2.2609
H -0.0519 2.3746 -0.8555
H -0.0940 0.0314 -2.0069
H -0.0710 -0.8893 1.8053
H 0.4341 0.6842 2.4602
C -0.3436 0.1576 1.9043
H -1.8472 0.7626 3.4917
H 1.2869 -3.8070 -0.2121
C -1.8160 1.6484 1.4069
O 1.7491 -3.2700 -0.8684
C -1.7515 0.5025 2.4403
H -2.4649 -0.2841 2.2004
H -2.7620 1.8415 0.9051

Harmonic vibrations (cm^-1): 28, 44, 57, 72, 108, 144, 156, 221, 277, 310, 377, 402, 476, 542, 618, 624, 672, 707, 743, 780, 795, 804, 855, 910, 938, 943, 964, 972, 986, 1041, 1059, 1107, 1141, 1149, 1199, 1209, 1216, 1233, 1252, 1257, 1263, 1270, 1286, 1301, 1317, 1325, 1399, 1430, 1465, 1474, 1478, 1481, 1489, 1516, 1815, 3036, 3047, 3048, 3051, 3069, 3070, 3072, 3092, 3112, 3114, 3125, 3132, 3136, 3766
Zero-point energy: 133.8 kcal/mol
Entropy at 298.15 K (vibrations below 60 cm^-1 counted as 60): 463.5 J/(mol K)
Rotational constants (GHz): 1.381, 0.605, 0.480

**C[C@@H]1N[C@@]2(O)CSC[C@@H](C#N)[C@@H]12, C8H12N2OS**

24
C[C@@H]1N[C@@]2(O)CSC[C@@H](C#N)[C@@H]12 C8H12N2OS
C 0.5080 2.1526 -1.3949
C 0.1979 0.3974 0.5376
C -1.6222 -1.4221 0.2523
H 1.7459 -2.7367 0.6696
H 1.5782 2.0232 -1.5514
H 0.3586 1.2789 1.1606
H 0.3481 2.9511 -0.6720
H -1.9447 1.2576 1.9214
H -2.6552 -1.6293 0.5257
C -1.3024 0.0217 0.6193
N -1.5360 0.9755 -0.4754
C 0.9604 -2.0513 0.3581
C 1.2857 -0.6319 0.8355
H 0.0499 0.0614 -1.6119
H -2.2320 0.6992 -1.1586
H 1.4263 -0.6769 1.9169
H 0.0575 2.4534 -2.3407
S -0.5787 -2.6288 1.0899
N 3.5283 0.1694 -0.2697
O -1.9930 0.3057 1.7959
H -1.5059 -1.5682 -0.8225
H 0.8889 -2.0925 -0.7302
C 2.5507 -0.1828 0.2389
C -0.1143 0.8737 -0.8944

Harmonic vibrations (cm^-1): 67, 111, 133, 157, 201, 221, 256, 272, 305, 336, 346, 370, 414, 455, 481, 513, 589, 596, 640, 766, 789, 804, 824, 856, 871, 930, 958, 962, 1009, 1054, 1066, 1094, 1112, 1135, 1155, 1179, 1201, 1223, 1254, 1265, 1301, 1309, 1330, 1343, 1356, 1372, 1412, 1429, 1434, 1458, 1473, 1499, 1502, 2285, 3000, 3040, 3046, 3051, 3062, 3071, 3118, 3123, 3127, 3129, 3507, 3815
Zero-point energy: 123.7 kcal/mol
Entropy at 298.15 K (vibrations below 60 cm^-1 counted as 60): 437.0 J/(mol K)
Rotational constants (GHz): 1.032, 0.829, 0.537

**C[C@@H]1N[C@]2(O)CSC[C@@H](C#N)[C@@H]12, C8H12N2OS**

24
C[C@@H]1N[C@]2(O)CSC[C@@H](C#N)[C@@H]12 C8H12N2OS
H 1.1798 1.0706 -2.2865
H 0.0075 -0.3183 2.7288
C 1.0494 -0.0035 -2.1546
H -2.9508 1.4295 0.5626
H 2.9199 -0.4285 1.0911
H 2.3222 1.1202 0.4381
N -1.0648 -2.7513 -1.7344
O 0.6167 -1.7227 0.9221
S 2.4647 -0.6638 -1.2199
H -1.7247 -0.6864 1.1347
H 1.1269 -0.4801 -3.1302
H -1.0717 0.3186 -2.1327
C 0.7609 -0.3223 0.8045
C -2.1573 1.4278 1.3108
C -0.7448 -1.6472 -1.6096
H -2.6230 1.3555 2.2931
C 2.1818 0.0411 0.4422
N 0.0362 0.2869 1.9159
C -0.2646 0.3299 -0.1309
H -1.6177 2.3727 1.2583
H 1.0849 -2.1448 0.1909
C -0.3474 -0.2381 -1.5324
H 0.0298 1.3771 -0.2405
C -1.2142 0.2772 1.0786

Harmonic vibrations (cm^-1): 82, 115, 132, 169, 210, 224, 260, 275, 333, 342, 376, 418, 436, 465, 505, 536, 606, 647, 660, 732, 747, 767, 822, 846, 873, 911, 940, 976, 1012, 1042, 1068, 1085, 1104, 1129, 1157, 1187, 1207, 1222, 1232, 1248, 1289, 1302, 1323, 1346, 1377, 1384, 1398, 1416, 1446, 1467, 1475, 1494, 1505, 2292, 3035, 3040, 3045, 3058, 3061, 3069, 3113, 3122, 3122, 3134, 3515, 3739
Zero-point energy: 123.9 kcal/mol
Entropy at 298.15 K (vibrations below 60 cm^-1 counted as 60): 430.1 J/(mol K)
Rotational constants (GHz): 1.133, 0.780, 0.625

**O=Cc1ccc(S)cc1, C7H6OS**

15
O=Cc1ccc(S)cc1 C7H6OS
C 0.4940 -0.8705 0.6235
H -0.7985 3.2090 -1.7975
H 2.2073 -1.5889 1.7689
S -1.7235 2.2451 -1.8274
H 2.0958 0.5483 0.7595
H -2.4301 -0.3509 -1.0123
H -1.2454 -2.0778 0.3236
C -0.7843 -1.1216 0.1208
O 0.7540 -2.9793 1.6909
C 1.2030 -1.8887 1.4194
H 0.9337 2.2769 -0.5668
C 0.4532 1.3277 -0.3757
C -0.8235 1.0741 -0.8748
C 1.1041 0.3546 0.3705
C -1.4399 -0.1581 -0.6226

Harmonic vibrations (cm^-1): 83, 155, 168, 175, 294, 300, 350, 413, 487, 546, 639, 707, 716, 824, 844, 850, 941, 962, 995, 1022, 1034, 1123, 1129, 1190, 1240, 1320, 1334, 1414, 1445, 1531, 1613, 1644, 1753, 2717, 2929, 3174, 3186, 3195, 3208
Zero-point energy: 68.1 kcal/mol
Entropy at 298.15 K (vibrations below 60 cm^-1 counted as 60): 376.0 J/(mol K)
Rotational constants (GHz): 5.012, 0.702, 0.616